Isomers, computed (gas phase, 298.15 K)

C10H14 (±0.5 kcal/mol)

| isomer | ΔH relative to the lowest isomer listed (kcal/mol) |
| --- | --- |
| Cc1cccc(C(C)C)c1 | 0.0 |
| C=C/C=C/C=C/C1CCC1 | 56.7 |
| CC#CC/C=C/C1CCC1 | 74.0 |
| C=CC[C@H]1CC[C@@H]1C#CC | 72.7 |
| C[C@@H]1C=C[C@@H](C2CC2)C=C1 | 44.9 |
| C#C[C@H]1CCC[C@H]2CC[C@H]21 | 59.1 |
| C=CC[C@H]1[C@H]2[C@@H](C3CC3)[C@@H]12 | 96.1 |
| C1=C(C2CC2)[C@H]2CC[C@@H]1C2 | 42.0 |

C11H14OS (±0.2 kcal/mol)

| isomer | ΔH relative to the lowest isomer listed (kcal/mol) |
| --- | --- |
| C=CO[C@H](/C=C\CC)c1cccs1 | 1.7 |
| C=CO[C@H](/C=C/CC)c1cccs1 | 0.0 |

C13H12F2N4 (±0.3 kcal/mol)

| isomer | ΔH relative to the lowest isomer listed (kcal/mol) |
| --- | --- |
| Cc1ccn(/C(=N/c2cncc3c2CC3)C(F)F)n1 | 0.0 |
| Cc1ccn(/C(=N\c2cncc3c2CC3)C(F)F)n1 | 0.2 |

C18H26N2O2S (±0.3 kcal/mol)

| isomer | ΔH relative to the lowest isomer listed (kcal/mol) |
| --- | --- |
| c1cc2c(cn1)[C@H](CC[C@H]1C[C@@H]3CCNC[C@@H]3OCS1)CCO2 | 2.9 |
| c1cc2c(cn1)[C@H](CC[C@@H]1C[C@H]3CCNC[C@H]3OCS1)CCO2 | 2.8 |
| c1cc2c(cn1)[C@H](CC[C@H]1C[C@@H]3CCNC[C@H]3OCS1)CCO2 | 0.0 |
| c1cc2c(cn1)[C@H](CC[C@H]1C[C@H]3CCNC[C@H]3OCS1)CCO2 | 6.6 |

C10H14O2 (±0.2 kcal/mol)

| isomer | ΔH relative to the lowest isomer listed (kcal/mol) |
| --- | --- |
| C=CO[C@H](/C=C\C(C)=O)C(=C)C | 2.4 |
| C=CO[C@H](/C=C/C(C)=O)C(=C)C | 0.0 |

C7H11NO2S (±0.2 kcal/mol)

| isomer | ΔH relative to the lowest isomer listed (kcal/mol) |
| --- | --- |
| C[S@](=O)[C@@H]1NC(=O)[C@@H]1C1CC1 | 1.2 |
| C[S@](=O)[C@@H]1NC(=O)[C@H]1C1CC1 | 0.2 |
| C[S@](=O)[C@H]1NC(=O)[C@@H]1C1CC1 | 0.0 |
| C[S@](=O)[C@H]1NC(=O)[C@H]1C1CC1 | 1.0 |

C19H21N3 (±0.3 kcal/mol)

| isomer | ΔH relative to the lowest isomer listed (kcal/mol) |
| --- | --- |
| C(=N/c1nc2c([nH]1)CCC2)/[C@H]1CCC[C@@H]2c3ccccc3[C@@H]12 | 15.1 |
| C(=N\c1nc2c([nH]1)CCC2)/[C@H]1CCC[C@H]2c3ccccc3[C@@H]12 | 0.0 |
| C(=N/c1nc2c([nH]1)CCC2)/[C@H]1CCC[C@@H]2c3ccccc3[C@H]12 | 3.2 |
| C(=N/c1nc2c([nH]1)CCC2)/[C@H]1CCC[C@H]2c3ccccc3[C@H]12 | 16.4 |

C6H7F3S (±0.2 kcal/mol)

| isomer | ΔH relative to the lowest isomer listed (kcal/mol) |
| --- | --- |
| C=CCS/C=C/C(F)(F)F | 0.0 |
| C=CCS/C=C\C(F)(F)F | 1.7 |